Geometry, calculated (isolated molecules, Å, at the energy minimum)

33
C11H21N
H 3.173 -3.101 -1.903
H -1.621 2.556 -1.268
H -0.100 1.662 -1.266
H -1.183 3.518 0.976
C -2.800 1.344 0.873
H -1.810 -0.996 -0.469
H -0.811 2.471 2.348
H 2.672 -0.042 -2.056
H 1.441 -0.306 1.533
H -3.305 0.539 0.339
H 1.699 -2.269 -2.594
H -0.726 0.095 2.095
H -0.240 -2.811 -0.662
C -0.633 0.103 1.006
C 2.226 -1.600 -0.567
N 0.915 -1.079 -0.362
H 2.715 -2.023 0.311
H -1.617 0.818 -1.553
H 1.298 0.895 0.246
C 3.103 -0.899 -1.559
H -1.930 -1.675 1.151
C 2.514 -2.247 -1.886
C -0.049 -2.065 0.107
H 4.160 -0.841 -1.354
H 0.369 2.689 1.054
H -2.943 1.183 1.943
C -1.312 1.402 0.527
H 0.322 -2.584 1.007
H -3.289 2.281 0.605
C -1.253 -1.199 0.444
C 0.861 -0.021 0.642
C -1.150 1.616 -0.977
C -0.694 2.587 1.270
SMILES: CC(C)(C)[C@H]1CCN(C2CC2)C1

28
C9H17NO
H -0.646 -1.282 -3.157
H -1.470 1.306 0.146
O 1.021 0.381 3.986
C 0.376 0.228 -0.226
C -0.223 -0.910 -1.068
C -1.635 -1.290 -0.621
H -0.930 0.386 -2.669
H 0.723 -0.201 -2.890
C -0.439 1.525 -0.135
H -0.444 2.094 -1.062
C 0.683 -2.136 -0.951
H -0.119 -0.758 1.677
H -0.399 2.989 1.503
H 1.339 0.484 -0.682
C 0.777 1.309 3.235
H 0.696 -2.528 0.067
C 0.247 2.271 1.002
H 1.609 -0.597 1.399
C -0.271 -0.472 -2.531
H -2.343 -0.478 -0.784
H 0.332 -2.931 -1.610
H -1.982 -2.147 -1.200
H 1.134 2.797 0.637
C 0.647 -0.112 1.245
H -1.671 -1.569 0.431
N 0.617 1.188 1.905
H 1.708 -1.892 -1.234
H 0.662 2.345 3.589
SMILES: CC(C)(C)[C@H]1CCN(C=O)C1

30
C9H19NO
H 3.547 -2.475 -1.298
C 0.348 0.590 0.256
H 1.058 1.420 0.288
C 0.759 -0.441 1.339
H -1.354 1.597 -1.704
H 0.206 -2.324 0.409
C -1.322 2.145 -0.761
H -0.302 2.807 1.682
H -2.281 2.649 -0.636
H 1.630 -0.086 1.886
H -2.039 2.525 1.832
C 1.712 -2.177 -1.749
O 2.788 -3.038 -1.470
C 0.576 -0.160 -1.063
H -0.546 2.908 -0.838
N 1.568 -1.175 -0.726
H 0.828 -2.825 -1.818
C -1.052 1.211 0.419
H 1.869 -2.319 1.022
H -2.236 -0.410 -0.441
H -0.898 1.411 2.584
H -0.360 -0.630 -1.406
H -3.121 0.652 0.646
H 1.846 -1.663 -2.705
C -2.161 0.161 0.484
H 0.942 0.482 -1.864
C 1.105 -1.702 0.555
H -2.009 -0.542 1.304
C -1.072 2.035 1.707
H -0.029 -0.627 2.066
SMILES: CC(C)(C)[C@H]1CCN(CO)C1

27
C8H17NS
C -0.015 -1.918 1.440
H 2.214 0.449 0.266
H 0.781 1.354 2.176
H -0.153 -1.504 -1.326
H -1.578 0.040 0.620
C -0.655 1.698 -1.720
H 1.833 -1.104 -0.469
C 0.426 -0.498 1.083
C -0.356 1.607 -0.232
C -0.711 -0.574 -1.250
H 0.688 1.867 -0.064
H -0.970 2.283 0.360
H -0.035 -2.568 0.565
H -1.735 1.800 -1.901
S -0.405 0.060 -3.829
C 1.824 -0.547 0.468
N -0.173 0.404 -2.196
H 0.672 -2.359 2.164
C -0.609 0.121 0.123
H -0.139 2.506 -2.233
C 0.466 0.328 2.368
H 1.169 -0.109 3.079
H -1.013 -1.913 1.882
H -1.760 0.050 -3.880
H 2.512 -1.039 1.157
H -1.762 -0.793 -1.488
H -0.517 0.357 2.841
SMILES: CC(C)(C)[C@H]1CCN(S)C1

31
C9H20N2
H 1.747 0.126 -0.267
H -1.172 2.629 1.605
H 2.347 -2.578 -3.082
C -1.274 1.687 2.141
H 0.289 -1.394 -3.683
C -1.516 0.195 -0.383
H 1.364 2.181 1.546
C 1.162 1.253 2.081
H -1.756 -0.704 -2.356
C -0.425 -0.646 2.375
H -2.310 0.909 -0.182
H 1.962 0.546 1.866
H -1.417 1.023 -2.380
H 0.685 -1.275 -0.080
C 0.678 -1.466 -2.659
H 1.178 1.455 3.152
C 0.736 -0.233 -0.436
C -1.184 0.089 -1.872
H -1.165 1.877 3.209
H 2.618 -0.979 -3.068
H -0.378 -0.514 3.457
H -2.279 1.299 1.976
H -1.836 -0.787 -0.001
H 0.168 -2.305 -2.180
N -0.253 0.624 0.209
H -1.401 -1.068 2.136
C -0.204 0.702 1.679
H 0.846 0.643 -2.393
H 0.341 -1.370 2.098
N 2.116 -1.722 -2.597
C 0.333 -0.194 -1.911
SMILES: CC(C)(C)N1CC[C@H](CN)C1

26
C8H16ClN
Cl 3.527 2.016 0.518
H 1.031 3.054 0.116
C -2.112 -0.871 0.231
H 2.065 -0.734 0.280
H -2.118 -0.993 1.314
H 2.076 0.959 2.005
H -0.061 -2.479 1.062
H 0.631 2.841 1.816
H -1.079 0.304 -2.064
H 0.310 -0.775 -2.235
C 1.521 0.186 0.081
C -0.400 1.446 0.454
C -0.681 -0.921 -0.298
H -0.758 1.765 -0.532
C -0.110 -2.307 -0.012
H -2.695 -1.676 -0.214
N 0.116 0.072 0.443
H 0.889 -2.426 -0.430
H -1.232 1.526 1.150
H -0.747 -3.068 -0.461
H -1.325 -1.422 -2.298
C 0.799 2.315 0.879
C -0.689 -0.682 -1.812
H -2.601 0.070 -0.017
C 1.953 1.320 0.989
H 1.689 0.479 -0.965
SMILES: CC(C)(C)N1CC[C@H](Cl)C1